Bond dissociation enthalpy by substituent, calculated (gas phase, 298.15 K, from a machine-learned potential, ±3 kJ/mol)

| substituent | molecule | product | bond dissociation enthalpy (kJ/mol) |
| --- | --- | --- | --- |
| aminomethyl | CC(CCN)OC(=O)CBr | CC(CCN)O[C]=O + [CH2]Br | 367.1 |
| vinyl | C=CCC(C)OC(=O)CBr | C=CCC(C)O[C]=O + [CH2]Br | 373.0 |
| 2-hydroxyethyl | CC(CCCO)OC(=O)CBr | CC(CCCO)O[C]=O + [CH2]Br | 373.8 |
| carboxy | CC(CC(=O)O)OC(=O)CBr | CC(CC(=O)O)O[C]=O + [CH2]Br | 374.8 |
| benzyl | CC(CCc1ccccc1)OC(=O)CBr | CC(CCc1ccccc1)O[C]=O + [CH2]Br | 374.8 |

| substituent | molecule | product | bond dissociation enthalpy (kJ/mol) |
| --- | --- | --- | --- |
| silyl | O=C(O)OC[SiH3] | O=[C]OC[SiH3] + [OH] | 466.9 |
| aminomethyl | NCCOC(=O)O | NCCO[C]=O + [OH] | 467.6 |
| 4-nitrophenyl | O=C(O)OCc1ccc([N+](=O)[O-])cc1 | O=[C]OCc1ccc([N+](=O)[O-])cc1 + [OH] | 469.0 |
| carbamoyl | NC(=O)COC(=O)O | NC(=O)CO[C]=O + [OH] | 470.5 |
| carboxy | O=C(O)COC(=O)O | O=[C]OCC(=O)O + [OH] | 472.8 |

| substituent | molecule | product | bond dissociation enthalpy (kJ/mol) |
| --- | --- | --- | --- |
| ethyl | CCCC(=O)NCc1ccc(N)cc1 | CCCC([NH])=O + [CH2]c1ccc(N)cc1 | 348.3 |
| cyclopropyl | Nc1ccc(CNC(=O)CC2CC2)cc1 | [CH2]c1ccc(N)cc1 + [NH]C(=O)CC1CC1 | 350.4 |
| tert-butyl | CC(C)(C)CC(=O)NCc1ccc(N)cc1 | CC(C)(C)CC([NH])=O + [CH2]c1ccc(N)cc1 | 350.6 |
| difluoromethyl | Nc1ccc(CNC(=O)CC(F)F)cc1 | [CH2]c1ccc(N)cc1 + [NH]C(=O)CC(F)F | 353.9 |
| dimethylamino | CN(C)CC(=O)NCc1ccc(N)cc1 | CN(C)CC([NH])=O + [CH2]c1ccc(N)cc1 | 365.0 |